## Computed bond dissociation enthalpies (gas phase, 298.15 K, some bonds left out, ±2 kJ/mol)

### C#CCOC(=O)C(O)OC

bond: radicals formed, bond dissociation enthalpy (kJ/mol)
- C-O: C#CCOC(=O)[CH]O + methoxy radical (C[O]), 317
- C-H: C#CCOC(=O)[C](O)OC + hydrogen atom ([H]), 356
- C-O: C#CCOC(=O)C([O])O + methyl radical ([CH3]), 358
- C-H: C#C[CH]OC(=O)C(O)OC + hydrogen atom ([H]), 368
- C-C: C#CCO[C]=O + CO[CH]O, 373
- C-O: C#CCOC(=O)[CH]OC + hydroxyl radical ([OH]), 378
- C-H: C#CCOC(=O)C(O)O[CH2] + hydrogen atom ([H]), 410
- C-O: C#CC[O] + COC(O)[C]=O, 426
- O-H: C#CCOC(=O)C([O])OC + hydrogen atom ([H]), 456
- C-C: [C]#C + [CH2]OC(=O)C(O)OC, 508
- C-H: [C]#CCOC(=O)C(O)OC + hydrogen atom ([H]), 560

### C#CCOC(=O)C(O)OC(C)=O

- C-O: C#C[CH2] + CC(=O)OC(O)C([O])=O, 320
- C-O: C#CCOC(=O)[CH]O + CC([O])=O, 320
- C-H: C#C[CH]OC(=O)C(O)OC(C)=O + hydrogen atom ([H]), 370
- C-C: C#CCO[C]=O + CC(=O)O[CH]O, 370
- C-H: C#CCOC(=O)[C](O)OC(C)=O + hydrogen atom ([H]), 374
- C-O: C#CCOC(=O)[CH]OC(C)=O + hydroxyl radical ([OH]), 389
- C-C: C#CCOC(=O)C(O)O[C]=O + methyl radical ([CH3]), 399
- C-H: C#CCOC(=O)C(O)OC([CH2])=O + hydrogen atom ([H]), 413
- C-O: C#CCOC(=O)C([O])O + acetyl radical (C[C]=O), 415
- C-O: C#CC[O] + CC(=O)OC(O)[C]=O, 421
- O-H: C#CCOC(=O)C([O])OC(C)=O + hydrogen atom ([H]), 455
- C-H: [C]#CCOC(=O)C(O)OC(C)=O + hydrogen atom ([H]), 561

### C=CC(O)C(=O)OCBr

- C-Br: [CH2]OC(=O)C(O)C=C + bromine atom ([Br]), 281
- C-H: C=C[C](O)C(=O)OCBr + hydrogen atom ([H]), 299
- C-C: C=C[CH]O + O=[C]OCBr, 310
- C-O: C=C[CH]C(=O)OCBr + hydroxyl radical ([OH]), 321
- C-C: vinyl radical ([CH]=C) + O=C([CH]O)OCBr, 352
- C-O: C=CC(O)C([O])=O + [CH2]Br, 369
- C-H: C=CC(O)C(=O)O[CH]Br + hydrogen atom ([H]), 414
- C-H: C=[C]C(O)C(=O)OCBr + hydrogen atom ([H]), 460
- O-H: C=CC([O])C(=O)OCBr + hydrogen atom ([H]), 463
- C-H: [CH]=CC(O)C(=O)OCBr + hydrogen atom ([H]), 468

### C=CC(O)C(=O)OCC

- C-H: C=C[C](O)C(=O)OCC + hydrogen atom ([H]), 304
- C-C: C=C[CH]O + CCO[C]=O, 311
- C-O: C=C[CH]C(=O)OCC + hydroxyl radical ([OH]), 330
- C-C: vinyl radical ([CH]=C) + CCOC(=O)[CH]O, 360
- C-C: [CH2]OC(=O)C(O)C=C + methyl radical ([CH3]), 381
- C-O: C=CC(O)C([O])=O + ethyl radical ([CH2]C), 389
- C-H: C=CC(O)C(=O)O[CH]C + hydrogen atom ([H]), 412
- C-H: [CH2]COC(=O)C(O)C=C + hydrogen atom ([H]), 431
- C-H: C=[C]C(O)C(=O)OCC + hydrogen atom ([H]), 462
- O-H: C=CC([O])C(=O)OCC + hydrogen atom ([H]), 466
- C-H: [CH]=CC(O)C(=O)OCC + hydrogen atom ([H]), 469

### C=CC(O)C(=O)OCC(F)(F)F

- C-H: C=C[C](O)C(=O)OCC(F)(F)F + hydrogen atom ([H]), 304
- C-C: C=C[CH]O + O=[C]OCC(F)(F)F, 316
- C-O: C=C[CH]C(=O)OCC(F)(F)F + hydroxyl radical ([OH]), 326
- C-C: vinyl radical ([CH]=C) + O=C([CH]O)OCC(F)(F)F, 357
- C-O: C=CC(O)C([O])=O + [CH2]C(F)(F)F, 378
- C-C: [CH2]OC(=O)C(O)C=C + F[C](F)F, 403
- C-H: C=CC(O)C(=O)O[CH]C(F)(F)F + hydrogen atom ([H]), 421
- C-H: C=[C]C(O)C(=O)OCC(F)(F)F + hydrogen atom ([H]), 464
- O-H: C=CC([O])C(=O)OCC(F)(F)F + hydrogen atom ([H]), 465
- C-H: [CH]=CC(O)C(=O)OCC(F)(F)F + hydrogen atom ([H]), 470
- C-F: C=CC(O)C(=O)OC[C](F)F + fluorine atom ([F]), 531

### C=CC(O)C(=O)OCC(N)=O

- C-H: C=C[C](O)C(=O)OCC(N)=O + hydrogen atom ([H]), 309
- C-C: C=C[CH]O + NC(=O)CO[C]=O, 311
- C-O: C=C[CH]C(=O)OCC(N)=O + hydroxyl radical ([OH]), 320
- C-C: vinyl radical ([CH]=C) + NC(=O)COC(=O)[CH]O, 357
- C-C: [CH2]OC(=O)C(O)C=C + N[C]=O, 359
- C-O: C=CC(O)C([O])=O + [CH2]C(N)=O, 365
- C-H: C=CC(O)C(=O)O[CH]C(N)=O + hydrogen atom ([H]), 391
- C-N: C=CC(O)C(=O)OC[C]=O + amino radical ([NH2]), 418
- O-H: C=CC([O])C(=O)OCC(N)=O + hydrogen atom ([H]), 459
- C-H: C=[C]C(O)C(=O)OCC(N)=O + hydrogen atom ([H]), 462
- C-H: [CH]=CC(O)C(=O)OCC(N)=O + hydrogen atom ([H]), 467
- N-H: C=CC(O)C(=O)OCC([NH])=O + hydrogen atom ([H]), 478

### C=CC(O)C(=O)OCCN

- C-H: C=C[C](O)C(=O)OCCN + hydrogen atom ([H]), 304
- C-C: C=C[CH]O + NCCO[C]=O, 311
- C-O: C=C[CH]C(=O)OCCN + hydroxyl radical ([OH]), 324
- C-C: [CH2]OC(=O)C(O)C=C + [CH2]N, 350
- C-C: vinyl radical ([CH]=C) + NCCOC(=O)[CH]O, 360
- C-N: [CH2]COC(=O)C(O)C=C + amino radical ([NH2]), 364
- C-H: C=CC(O)C(=O)OC[CH]N + hydrogen atom ([H]), 377
- C-O: C=CC(O)C([O])=O + [CH2]CN, 392
- C-H: C=CC(O)C(=O)O[CH]CN + hydrogen atom ([H]), 418
- N-H: C=CC(O)C(=O)OCC[NH] + hydrogen atom ([H]), 422
- C-H: C=[C]C(O)C(=O)OCCN + hydrogen atom ([H]), 461
- O-H: C=CC([O])C(=O)OCCN + hydrogen atom ([H]), 468
- C-H: [CH]=CC(O)C(=O)OCCN + hydrogen atom ([H]), 473

### C=CC(O)C(=O)OCCO

- C-H: C=C[C](O)C(=O)OCCO + hydrogen atom ([H]), 303
- C-C: C=C[CH]O + O=[C]OCCO, 311
- C-O: C=C[CH]C(=O)OCCO + hydroxyl radical ([OH]), 321
- C-C: vinyl radical ([CH]=C) + O=C([CH]O)OCCO, 357
- C-C: [CH2]OC(=O)C(O)C=C + [CH2]O, 366
- C-H: C=CC(O)C(=O)OC[CH]O + hydrogen atom ([H]), 382
- C-O: C=CC(O)C([O])=O + [CH2]CO, 390
- C-O: [CH2]COC(=O)C(O)C=C + hydroxyl radical ([OH]), 398
- C-H: C=CC(O)C(=O)O[CH]CO + hydrogen atom ([H]), 417
- O-H: C=CC(O)C(=O)OCC[O] + hydrogen atom ([H]), 446
- C-H: C=[C]C(O)C(=O)OCCO + hydrogen atom ([H]), 462
- O-H: C=CC([O])C(=O)OCCO + hydrogen atom ([H]), 465
- C-H: [CH]=CC(O)C(=O)OCCO + hydrogen atom ([H]), 469